Calculated positions (Å), relaxed molecules. Atoms in no particular order

atom x y z
C1 0.198 -0.080 -1.267
C2 -0.578 0.437 2.475
C3 0.840 -1.388 1.496
C4 -1.885 2.117 3.421
O5 -1.345 1.516 2.241
H6 -2.503 1.404 3.960
H7 1.223 1.232 -4.233
O8 -0.378 0.008 3.586
H9 0.470 1.923 -1.988
C10 0.957 0.483 -3.501
H11 1.525 -1.562 0.670
C12 0.259 -1.434 -1.612
H13 0.228 -2.282 1.633
C14 -0.250 0.389 0.050
C15 0.534 0.871 -2.237
H16 0.696 -2.873 -3.135
H17 -1.084 2.457 4.074
C18 0.666 -1.823 -2.882
H19 -0.819 1.309 0.047
H20 -0.043 -2.183 -0.894
H21 1.405 -1.252 2.414
H22 1.342 -1.174 -4.814
C23 1.024 -0.868 -3.827
H24 -2.478 2.955 3.074
C25 -0.008 -0.179 1.246

SMILES: COC(=O)/C(C)=C/c1ccccc1


atom x y z
C1 1.992 1.078 -2.859
H2 -1.909 -1.199 -0.466
H3 1.551 -1.629 1.180
C4 -2.653 -0.913 1.650
S5 0.331 0.786 -2.232
C6 -1.709 -1.055 0.582
H7 2.192 2.145 -2.937
H8 -3.726 -0.926 1.586
H9 -0.475 1.453 -0.130
H10 2.724 0.607 -2.209
H11 0.843 -1.414 -0.432
H12 -2.172 -0.619 3.811
C13 0.519 1.468 -0.575
C14 -0.476 -0.978 1.148
O15 -0.588 -0.791 2.493
C16 0.886 -1.011 0.577
S17 1.685 0.621 0.511
H18 2.042 0.630 -3.848
C19 -1.918 -0.756 2.777
H20 0.861 2.501 -0.629

SMILES: CSCSCc1ccco1


atom x y z
H1 -3.831 1.861 2.663
C2 -1.320 1.401 0.307
C3 0.390 -0.264 -0.498
H4 2.040 1.072 0.042
H5 -1.109 -2.338 -1.658
H6 -1.579 -0.161 -1.199
H7 -1.679 2.213 -0.334
H8 1.620 -0.094 -2.981
H9 -0.694 -1.226 -2.965
C10 -2.477 1.045 1.221
C11 1.970 -0.892 -2.323
H12 2.340 -1.708 -2.944
C13 1.226 0.273 1.919
H14 -2.883 3.086 1.773
C15 0.827 -1.376 -1.427
H16 0.095 -2.797 -2.865
C17 1.445 0.253 0.431
H18 1.227 -2.177 -0.797
H19 3.255 -0.525 1.471
C20 -0.842 0.259 -0.528
H21 1.616 1.107 2.484
H22 0.292 -0.132 2.282
H23 2.804 -0.510 -1.736
H24 -2.112 2.119 3.020
C25 -0.290 -1.966 -2.273
O26 -3.054 -0.017 1.153
H27 1.907 -1.738 1.302
H28 -0.520 1.832 0.910
C29 -2.865 2.098 2.230
C30 2.200 -0.699 1.320

SMILES: CC(=O)C/C=C(/C(C)C)C1CC1